Heats of reaction (computed, isolated molecules, 298.15 K, ±0.03 eV):

reaction: ΔH (eV); ΔG (eV)
CC(C)(C)CCCCF + ClCl -> CC(C)(CCl)CCCCF + Cl: -1.247; -1.202
CC(C)(C)CCCCF + ClCl -> CC(C)(C)CCC(Cl)CF + Cl: -1.331; -1.291
CC(C)(C)CCCCF + C -> CC(C)(C)C + CCCCF: 0.064; 0.034
CC(C)(C)CCCO[N+](=O)[O-] + C -> CCCC(C)(C)C + CO[N+](=O)[O-]: 0.247; 0.140
CC(C)(C)CCCO[N+](=O)[O-] + ClCl -> CC(C)(C)CCC(Cl)O[N+](=O)[O-] + Cl: -1.302; -1.272
CC(C)(C)CCCO[N+](=O)[O-] + ClCl -> CC(C)(C)C(Cl)CCO[N+](=O)[O-] + Cl: -1.344; -1.291
CC(C)(C)CCCO[N+](=O)[O-] + O -> CC(C)(C)CCCO + O[N+](=O)[O-]: 0.297; 0.225
CC(C)CCCC(=O)N=[N+]=[N-] + C#C -> CC(C)CCCC(=O)n1ccnn1: -2.614; -2.075
CC(C)CCCC(=O)N=[N+]=[N-] + ClCl -> CC(C)C(Cl)CCC(=O)N=[N+]=[N-] + Cl: -1.377; -1.351
CC(C)CCCC(=O)N=[N+]=[N-] + [H][H] -> CC(C)CCCC(N)=O + N#N: -3.583; -3.694
CC(C)CCCC(=O)N=[N+]=[N-] + C -> CCC + CCCCC(=O)N=[N+]=[N-]: 0.174; 0.081